Calculated effects of one substituent (gas phase)

Length of the C-C bond

substituent: molecule, length of the C-C bond (Å)
cyanomethyl: COc1ccc(C(=C=O)CCC#N)cc1, 1.509
dihydroxyboryl: COc1ccc(C(=C=O)CB(O)O)cc1, 1.514
2-thienyl: COc1ccc(C(=C=O)Cc2cccs2)cc1, 1.512
cyclobutyl: COc1ccc(C(=C=O)CC2CCC2)cc1, 1.511
isopropenyl: C=C(C)CC(=C=O)c1ccc(OC)cc1, 1.515
H: COc1ccc(C(C)=C=O)cc1, 1.507
amino: COc1ccc(C(=C=O)CN)cc1, 1.520

ethyl: CCCCC1CC1, 1.523
2-oxopropyl: CC(=O)CCCC1CC1, 1.524
fluoromethyl: FCCCC1CC1, 1.527
cyclobutyl: C1CC(CCC2CC2)C1, 1.524
2-furyl: c1coc(CCC2CC2)c1, 1.533
4-fluorophenyl: Fc1ccc(CCC2CC2)cc1, 1.532
amino: NCCC1CC1, 1.520
benzyl: c1ccc(CCCC2CC2)cc1, 1.523
H: CCC1CC1, 1.523
methyl: CCCC1CC1, 1.523

Length of the C-Si bond

substituent: molecule, length of the C-Si bond (Å)
ethyl: CCC[SiH2][N+](=O)[O-], 1.847
cyano: N#CC[SiH2][N+](=O)[O-], 1.870
isopropenyl: C=C(C)C[SiH2][N+](=O)[O-], 1.855
H: C[SiH2][N+](=O)[O-], 1.841
isopropyl: CC(C)C[SiH2][N+](=O)[O-], 1.853
2-furyl: O=[N+]([O-])[SiH2]Cc1ccco1, 1.859